Computed positions (Å), relaxed positions (Å), forces (eV/Å, ±0.009) and work on the way back, half of force times distance (eV), a distorted molecule. Atoms in the order of the SMILES, hydrogens last

CC(=O)N[C@@H]1COC(=O)[C@H]1C1CC1

| atom | x (Å) | y (Å) | z (Å) | x0 (Å) | y0 (Å) | z0 (Å) | Fx (eV/Å) | Fy (eV/Å) | Fz (eV/Å) | work (eV) |
| --- | --- | --- | --- | --- | --- | --- | --- | --- | --- | --- |
| C1 | 1.411 | 3.505 | 1.699 | 1.411 | 3.505 | 1.699 | 0.009 | -0.030 | -0.012 | 0.000 |
| C2 | 1.113 | 2.028 | 1.729 | 1.113 | 2.028 | 1.729 | -0.041 | 0.042 | -0.048 | 0.000 |
| O3 | 1.455 | 1.308 | 2.652 | 1.455 | 1.308 | 2.652 | 0.041 | -0.049 | 0.003 | 0.000 |
| N4 | 0.441 | 1.529 | 0.657 | 0.441 | 1.529 | 0.657 | 0.073 | 0.003 | 0.045 | 0.000 |
| C5 | 0.131 | 0.116 | 0.578 | 0.131 | 0.116 | 0.578 | -0.119 | 0.021 | 0.108 | 0.000 |
| C6 | 1.376 | -0.714 | 0.270 | 1.376 | -0.714 | 0.270 | -1.073 | 0.299 | -0.857 | 0.000 |
| O7 | 1.352 | -0.661 | -1.233 | 1.495 | -0.699 | -1.165 | 9.809 | -2.648 | 5.149 | 0.927 |
| C8 | 0.308 | -0.391 | -1.733 | 0.308 | -0.391 | -1.733 | -7.315 | 1.907 | -2.205 | 0.000 |
| O9 | 0.153 | -0.333 | -2.919 | 0.153 | -0.333 | -2.919 | -0.750 | 0.197 | -1.447 | 0.000 |
| C10 | -0.734 | -0.167 | -0.645 | -0.734 | -0.167 | -0.645 | -0.694 | 0.161 | -0.044 | 0.000 |
| C11 | -1.602 | -1.396 | -0.462 | -1.602 | -1.396 | -0.462 | -0.038 | 0.087 | 0.062 | 0.000 |
| C12 | -1.106 | -2.778 | -0.796 | -1.106 | -2.778 | -0.796 | 0.017 | -0.012 | 0.016 | 0.000 |
| C13 | -2.167 | -2.130 | -1.641 | -2.167 | -2.130 | -1.641 | 0.007 | 0.028 | -0.030 | 0.000 |
| H14 | 0.949 | 4.016 | 0.857 | 0.949 | 4.016 | 0.857 | -0.008 | 0.003 | -0.002 | 0.000 |
| H15 | 1.064 | 3.947 | 2.629 | 1.064 | 3.947 | 2.629 | -0.007 | 0.009 | 0.015 | 0.000 |
| H16 | 2.490 | 3.637 | 1.647 | 2.490 | 3.637 | 1.647 | 0.000 | 0.003 | 0.006 | 0.000 |
| H17 | 0.188 | 2.139 | -0.099 | 0.188 | 2.139 | -0.099 | -0.018 | -0.017 | -0.011 | 0.000 |
| H18 | -0.326 | -0.199 | 1.513 | -0.326 | -0.199 | 1.513 | -0.017 | 0.001 | 0.032 | 0.000 |
| H19 | 2.279 | -0.287 | 0.691 | 2.279 | -0.287 | 0.691 | 0.157 | 0.063 | -0.523 | 0.000 |
| H20 | 1.258 | -1.745 | 0.600 | 1.258 | -1.745 | 0.600 | 0.049 | -0.006 | -0.333 | 0.000 |
| H21 | -1.361 | 0.683 | -0.917 | -1.361 | 0.683 | -0.917 | -0.067 | 0.010 | 0.083 | 0.000 |
| H22 | -2.247 | -1.325 | 0.404 | -2.247 | -1.325 | 0.404 | -0.010 | -0.031 | -0.011 | 0.000 |
| H23 | -0.123 | -2.876 | -1.233 | -0.123 | -2.876 | -1.233 | -0.002 | -0.013 | -0.025 | 0.000 |
| H24 | -1.391 | -3.583 | -0.138 | -1.391 | -3.583 | -0.138 | -0.005 | -0.018 | 0.007 | 0.000 |
| H25 | -1.871 | -1.790 | -2.622 | -1.871 | -1.790 | -2.622 | 0.019 | 0.011 | 0.013 | 0.000 |
| H26 | -3.178 | -2.496 | -1.558 | -3.178 | -2.496 | -1.558 | -0.016 | -0.021 | 0.013 | 0.000 |

Sum of the work: 0.927 eV. Energy above the relaxed shape: 0.790 eV